Computed acidities (gas phase, 298.15 K, ±1.9 kJ/mol)

CC(=O)C1CC1CO

ion formed: atom | deprotonation enthalpy (kJ/mol)
- [CH2-]C(=O)C1CC1CO: C | 1489.1
- CC(=O)C1CC1C[O-]: O | 1534.9
- CC(=O)[C-]1CC1CO: C | 1551.8

FCN1C=CNC=C1

- FCN1C=C[N-]C=C1: N | 1505.2